## Reaction thermochemistry (calculated, gas phase, 298.15 K, from a machine-learned potential, ±0.7 kcal/mol)

reaction,type,heat of reaction (kcal/mol)
CC(=O)OC1C=CCC=C1 + Cl ⇌ CC(=O)OC1C=CCC(Cl)C1,addition of hydrogen chloride to the C=C bond,-15.1
CC(=O)OC1C=CCC=C1 + Br ⇌ CC(=O)OC1C=CCC(Br)C1,addition of hydrogen bromide to the C=C bond,-16.9
CC(=O)OC1C=CCC=C1 + [H][H] ⇌ CC(=O)OC1C=CCCC1,hydrogenation of the C=C bond,-27.7
CC(=O)OC1C=CCC=C1 + Br ⇌ CC(=O)OC1C=CCCC1Br,addition of hydrogen bromide to the C=C bond,-15.9
CC(C)(C)C1C=CC(F)C=C1 + Cl ⇌ CC(C)(C)C1C=CC(F)C(Cl)C1,addition of hydrogen chloride to the C=C bond,-13.2
CC(C)(C)C1C=CC(F)C=C1 + BrBr ⇌ CC(C)(C)C1C=CC(F)C(Br)C1Br,addition of bromine to the C=C bond,-23.9
CC(C)(C)C1C=CC(F)C=C1 + C ⇌ CC(C)C + CC1C=CC(F)C=C1,exchange of groups with methane,4.0
CC(C)(C)C1C=CC(F)C=C1 + ClCl ⇌ CC(C)(C)C1(Cl)C=CC(F)C=C1 + Cl,chlorination of a saturated carbon,-29.5
CC(C)C1C=CC(C(F)(F)F)C=C1 + ClCl ⇌ CC(C)C1(Cl)C=CC(C(F)(F)F)C=C1 + Cl,chlorination of a saturated carbon,-31.5
CC(C)C1C=CC(C(F)(F)F)C=C1 + C ⇌ CC1C=CC(C(C)C)C=C1 + FC(F)F,exchange of groups with methane,8.9
CC(C)C1C=CC(C(F)(F)F)C=C1 + C ⇌ CC + CCC1C=CC(C(F)(F)F)C=C1,exchange of groups with methane,4.0
CC(C)C1C=CC(C(F)(F)F)C=C1 + ClCl ⇌ CC(C)C1C=CC(Cl)(C(F)(F)F)C=C1 + Cl,chlorination of a saturated carbon,-27.2
CC(C)C1C=CC(C(N)=O)C=C1 + BrBr ⇌ CC(C)C1C=CC(C(N)=O)C(Br)C1Br,addition of bromine to the C=C bond,-26.4
CC(C)C1C=CC(C(N)=O)C=C1 + C ⇌ CC + CCC1C=CC(C(N)=O)C=C1,exchange of groups with methane,4.0
CC(C)C1C=CC(C(N)=O)C=C1 + O ⇌ CC(C)C1C=CC(C(N)=O)CC1O,addition of water to the C=C bond,-9.1
CC(C)C1C=CC(C(N)=O)C=C1 + C ⇌ CC1C=CC(C(N)=O)C=C1 + CCC,exchange of groups with methane,4.5